Reaction enthalpies from bond strengths, calculated (gas phase, 298.15 K, bond dissociation enthalpies in kcal/mol, ±0.5 kcal/mol):

NCC1CCCC([N+](=O)[O-])N1 + N (ammonia) -> NCN + O=[N+]([O-])C1CCCCN1; broken C-C in NCC1CCCC([N+](=O)[O-])N1 79.9, N-H in N (ammonia) 107.2; formed C-N in NCN 81.9, C-H in O=[N+]([O-])C1CCCCN1 93.9; ΔH 187.1 - 175.8 = 11.3 kcal/mol